Calculated proton affinities (gas phase, 298.15 K, from a machine-learned potential, ±0.7 kcal/mol)

**CCC(NC)S(=O)(=O)CS(=O)(=O)c1cc(CN)no1**

ion formed: atom, proton affinity (kcal/mol)
CCC([NH2+]C)S(=O)(=O)CS(=O)(=O)c1cc(CN)no1: N, 222.9
CCC(NC)S(=O)(=O)CS(=O)(=O)c1cc(C[NH3+])no1: N, 215.1
CCC(NC)S(=O)(=O)CS(=O)(=O)c1cc(CN)[nH+]o1: N, 212.7

**CCC(Nc1nn[nH]n1)c1ccc2cnnnc2c1C=NO**

CCC(Nc1nn[nH]n1)c1ccc2cnn[nH+]c2c1C=NO: N, 227.4
CCC(Nc1nn[nH]n1)c1ccc2cn[nH+]nc2c1C=NO: N, 226.1
CCC(Nc1nn[nH]n1)c1ccc2c[nH+]nnc2c1C=NO: N, 223.3
CCC(Nc1n[nH]n[nH+]1)c1ccc2cnnnc2c1C=NO: N, 222.5
CCC(Nc1nn[nH]n1)c1ccc2cnnnc2c1C=[NH+]O: N, 221.8
CCC([NH2+]c1nn[nH]n1)c1ccc2cnnnc2c1C=NO: N, 215.3
CCC(Nc1nn[nH][nH+]1)c1ccc2cnnnc2c1C=NO: N, 213.6
CCC(Nc1n[nH][nH+]n1)c1ccc2cnnnc2c1C=NO: N, 196.5